Tautomeric equilibria (computed, isolated molecules, 298.15 K, ±0.4 kcal/mol):

tautomer A: tautomer B, ΔH (A to B) (kcal/mol), ΔG (A to B) (kcal/mol)
- O=CC1C=NC(S)=N1: O=Cc1c[nH]c(S)n1, -18.8, -18.8
- OC=C1C=NC(=S)N1: O=Cc1c[nH]c(S)n1, -12.5, -13.2
- OC=C1C=NC(S)=N1: O=Cc1c[nH]c(S)n1, -10.2, -11.1
- O=CC1C=NC(=S)N1: O=Cc1c[nH]c(S)n1, -15.8, -15.9
- O=CC1N=CC(O)=N1: O=Cc1nc(O)c[nH]1, -17.1, -16.7
- O=CC1=NCC(=O)N1: O=Cc1nc(O)c[nH]1, 0.6, 0.9
- O=CC1=NCC(O)=N1: O=Cc1nc(O)c[nH]1, -13.3, -13.1
- O=CC1N=CC(=O)N1: O=Cc1nc(O)c[nH]1, -8.5, -8.1